## Isomers of C9H11NS, computed (isolated molecules, 298.15 K, ±0.2 kcal/mol)

isomer                ΔH relative to the lowest isomer listed (kcal/mol)
C/C(=C\S)c1ccc(N)cc1  0.0
C/C(=C/S)c1ccc(N)cc1  0.7